Isomers (calculated, isolated molecules, 298.15 K)

**C5H4F3NO (±0.8 kJ/mol)**

| isomer | relative enthalpy (kJ/mol) |
| --- | --- |
| N#CC[C@@H]1O[C@H]1C(F)(F)F | 0 |
| N#CC[C@@H]1O[C@@H]1C(F)(F)F | 8 |

**C5H8ClNO2 (±0.8 kJ/mol)**

| isomer | relative enthalpy (kJ/mol) |
| --- | --- |
| C/N=C(/Cl)COC(C)=O | 25 |
| C/N=C(\Cl)COC(C)=O | 0 |

**C8H16N2O (±2 kJ/mol)**

| isomer | relative enthalpy (kJ/mol) |
| --- | --- |
| C=CCC(=O)N(C)CN(C)C | 65 |
| CC(=O)NN1CCC(C)CC1 | 0 |
| CC(C)[C@@H]1C(=O)N[C@H]1N(C)C | 17 |

**C4H11FN2OSi (±1.7 kJ/mol)**

| isomer | relative enthalpy (kJ/mol) |
| --- | --- |
| N[C@@H]([SiH3])C(=O)NCCF | 0 |
| N[C@@H](CF)C(=O)NC[SiH3] | 2 |